# Computed electron affinities of radicals (isolated molecules, 298.15 K, ±0.02 eV)

| radical | anion | electron affinity (eV) |
| --- | --- | --- |
| CN(C)C1CCN([S])C(=O)C1 | CN(C)C1CCN([S-])C(=O)C1 | 2.032 |
| CN(C)C1[CH]C(=O)N([N+](=O)[O-])CC1 | CN(C)C1[CH-]C(=O)N([N+](=O)[O-])CC1 | 2.440 |